Computed heats of reaction (gas phase, 298.15 K, from a machine-learned potential, ±3 kJ/mol)

reaction: reaction enthalpy (kJ/mol) | Gibbs energy of reaction (kJ/mol) | log10 K
NC(CC=O)c1ccc(F)cc1 + NO -> NC(CC=NO)c1ccc(F)cc1 + O: -51 | -45 | 7.9
NC(CC=O)c1ccc(F)cc1 + C -> CCC=O + NCc1ccc(F)cc1: 28 | 16 | -2.9
NC(CC=O)c1ccc(F)cc1 + OO -> NC(CC(=O)O)c1ccc(F)cc1 + O: -371 | -366 | 64.1
NC(CC=O)c1ccc(F)cc1 + CO -> COC(O)CC(N)c1ccc(F)cc1: -46 | 9 | -1.5
CC(=O)C1CCN(C(F)(F)F)CC1 + C -> CC + O=CC1CCN(C(F)(F)F)CC1: 40 | 37 | -6.5
CC(=O)C1CCN(C(F)(F)F)CC1 + CN -> CN=C(C)C1CCN(C(F)(F)F)CC1 + O: 5 | 12 | -2.0
CC(=O)C1CCN(C(F)(F)F)CC1 + C#N -> CC(O)(C#N)C1CCN(C(F)(F)F)CC1: -46 | 4 | -0.7